Conformers of CO[C@@](O)(CC(C)(C)C)OC(C)=O, calculated (gas phase, atoms numbered as in the SMILES, hydrogens last, ±0.4 kJ/mol)

conformer  shape                                                                                                                         relative energy (kJ/mol)
1          C1-O2-C3-O4 46°; O2-C3-O4-H17 -173°; O2-C3-C5-C6 -76°; C3-C5-C6-C7 -73°; O2-C3-O10-C11 168°; hydrogen bond O4-H···O13 1.90 Å  0.00
2          C1-O2-C3-O4 -46°; O2-C3-O4-H17 -62°; O2-C3-C5-C6 45°; C3-C5-C6-C7 -73°; O2-C3-O10-C11 69°; hydrogen bond O4-H···O13 1.89 Å    6.96
3          C1-O2-C3-O4 170°; O2-C3-O4-H17 -55°; O2-C3-C5-C6 -59°; C3-C5-C6-C7 -61°; O2-C3-O10-C11 69°; hydrogen bond O4-H···O13 1.96 Å   7.85
4          C1-O2-C3-O4 -179°; O2-C3-O4-H17 -55°; O2-C3-C5-C6 -165°; C3-C5-C6-C7 76°; O2-C3-O10-C11 70°; hydrogen bond O4-H···O13 1.95 Å  7.96
5          C1-O2-C3-O4 51°; O2-C3-O4-H17 -82°; O2-C3-C5-C6 -68°; C3-C5-C6-C7 -65°; O2-C3-O10-C11 94°; hydrogen bond O4-H···O13 1.77 Å    10.44